Enthalpies of isomers, calculated (isolated molecules, 298.15 K)

**C10H19NO4 (±3 kJ/mol)**

isomer	relative enthalpy (kJ/mol)
CCO[C@H]1CCOCC[C@@H](NC(C)=O)O1	98
CC[C@H]1CN[C@H](C(=O)OC)C[C@H]1OCO	74
COC(=O)[C@H](CCN(C)C)COC(C)=O	56
CCO[C@H]1CC[C@](O)(C(=O)O)[C@H](CN)C1	0

**C16H26N4O (±4 kJ/mol)**

isomer	relative enthalpy (kJ/mol)
C=C[C@H]1CCCCC[C@H](C(C)(C)C)[C@@H]1/N=N/c1nnco1	330
CC(C)(C)c1ccc(/N=N/[C@H]2CCCCCN2)c(NO)c1	292
NN[C@]1(NC[C@H]2CCc3occc32)CN[C@@H]2CCCC[C@H]21	220
CC[C@H]1CC[C@H]2[C@@H](C1)C[C@H]2CC(=O)c1n[nH]nc1N(C)C	183
c1nnn(CO[C@H]2CCC[C@@H]3C[C@H]4CCC[C@@H]4CC[C@H]32)n1	142
NC[C@H]1CC[C@H](Oc2cccc(NN)c2)[C@@H]2CCNC[C@H]12	136
CC(=O)Nc1cncc(C(C)(C)[C@H](C)N(C)C2CCC2)n1	90
CNc1nccnc1CO[C@H]1CCCC[C@@H]2CCNC[C@@H]21	85
CN(c1ccc(NC(=O)C2CCCCC2)nn1)C(C)(C)C	56
O=C(Nc1cc[nH]c1)[C@H]1CC[C@@H](CNC2CCCC2)NC1	22
O=C(N[C@H]1CCCC[C@@H]2CCCCN[C@H]2C1)c1cnc[nH]1	0

**C7H12O2S (±0.8 kJ/mol)**

isomer	relative enthalpy (kJ/mol)
C=CO[C@H](/C=C\CO)SC	5
C=CO[C@H](/C=C/CO)SC	0

**C13H16O2 (±1 kJ/mol)**

isomer	relative enthalpy (kJ/mol)
CC[C@H]1COC(=O)[C@H]1c1ccc(C)cc1	6
CC[C@H]1COC(=O)[C@@H]1c1ccc(C)cc1	0

**C7H16ClNSi (±0.8 kJ/mol)**

isomer	relative enthalpy (kJ/mol)
C/N=C(\CCl)C[Si](C)(C)C	9
C/N=C(/CCl)C[Si](C)(C)C	0

**C12H10N2O4S (±3 kJ/mol)**

isomer	relative enthalpy (kJ/mol)
COc1oncc1S(=O)(=O)c1cccc2c[nH]cc12	210
COC(=O)/C(=C\c1nnoc1C(C)=O)c1cccs1	172
CS(=O)(=O)c1nc(Oc2ccccc2)cnc1C=O	97
COC(=O)c1cncc(S(=O)(=O)c2ccccn2)c1	24
CS(=O)(=O)c1ccccc1OC(=O)c1ccncn1	0

**C4H9BrS (±1.2 kJ/mol)**

isomer	relative enthalpy (kJ/mol)
CSCCCBr	29
CCC[C@H](S)Br	25
CC[C@H](Br)SC	23
SCCCCBr	23
CS[C@H](C)CBr	22
CSC[C@H](C)Br	19
C[C@H](S)CCBr	14
C[C@H](CS)CBr	13
CC[C@H](Br)CS	13
C[C@H](Br)CCS	9
CC(C)(S)CBr	4
CC(C)(Br)CS	0

**C8H13NO2S (±0.9 kJ/mol)**

isomer	relative enthalpy (kJ/mol)
CC(C)(C)[C@H]1C(=O)NC(=O)[C@H]1S	17
CC(C)(C)[C@H]1C(=O)NC(=O)[C@@H]1S	0